Isomers of C10H17NO, calculated (gas phase, 298.15 K, ±0.01 eV)

| isomer | relative enthalpy (eV) |
| --- | --- |
| CN(C)CC(=O)/C=C/CC1CC1 | 0.000 |
| CN(C)CC(=O)/C=C\CC1CC1 | 0.087 |